Distorted molecules, calculated positions (Å) and forces (eV/Å, ±0.009). Atoms in the order of the SMILES, hydrogens last

**C[S@](=O)[C@H]1N[C@H]1Br**

Energy above the relaxed shape: 3.08 eV

13
positions, forces
C -0.31 2.17 0.25 -1.97 -2.29 5.41
S -0.87 0.40 0.85 -9.91 6.07 -18.06
O -0.18 0.05 1.86 10.86 -5.39 16.27
C 0.02 -0.32 -0.69 0.68 -3.92 3.76
N 1.32 -1.10 -0.27 -2.50 0.40 2.06
C 0.10 -1.88 -0.65 2.47 3.46 -4.14
Br -1.06 -2.91 0.25 -1.25 -1.21 1.77
H -0.90 2.70 1.04 1.44 0.31 -0.44
H -0.81 2.32 -0.59 -1.46 0.68 -4.03
H 0.72 2.06 0.29 1.60 0.69 -0.03
H 0.13 0.29 -1.51 0.02 1.11 -2.11
H 1.27 -1.02 0.79 0.46 -0.09 -1.31
H 0.32 -2.32 -1.65 -0.45 0.19 0.85

**CC(=O)[C@H](O)[C@@H](O)Cc1ccco1**

Energy above the relaxed shape: 1.58 eV

25
positions, forces
C -0.64 3.22 0.17 -5.28 5.38 2.92
C 0.07 2.82 -0.89 3.62 -1.67 -5.05
O 0.15 3.38 -1.98 -0.32 0.02 0.49
C 0.91 1.59 -0.71 2.23 -0.53 1.00
O 1.48 1.23 -1.93 0.51 -2.51 1.69
C 0.12 0.40 -0.19 0.82 0.82 0.59
O -0.92 0.20 -1.04 -1.60 -0.70 -0.81
C 0.99 -0.84 0.05 0.30 0.84 -1.49
C 0.19 -1.95 0.54 -1.44 -4.10 0.63
C -0.15 -3.29 0.16 2.66 4.27 -2.70
C -0.96 -3.85 1.10 -0.73 0.59 2.19
C -1.07 -2.93 2.14 0.71 -0.07 -1.78
O -0.40 -1.81 1.73 -0.15 1.51 2.27
H -0.22 3.23 1.10 1.78 -0.33 2.11
H -1.01 4.32 0.04 0.50 -1.85 -0.04
H -1.52 2.64 0.33 -0.90 -0.71 -0.29
H 1.73 1.85 0.05 -1.05 -0.21 -0.94
H 1.38 1.94 -2.50 -0.41 2.36 -1.84
H -0.32 0.70 0.74 -0.26 0.05 0.76
H -0.58 0.03 -1.92 0.15 -0.02 -0.26
H 1.81 -0.54 0.72 -0.16 -0.39 -0.16
H 1.39 -1.08 -0.96 0.11 -0.15 0.77
H 0.20 -3.51 -0.84 -0.41 -1.13 0.16
H -1.43 -4.77 1.06 -0.57 -1.47 0.04
H -1.48 -2.90 3.13 -0.11 0.00 -0.26

**O=[N+]([O-])c1ccc(NC(=S)NO)cc1**

Energy above the relaxed shape: 2.94 eV

21
positions, forces
O -4.39 -1.07 -1.35 0.12 0.06 -0.01
N -3.59 -0.27 -1.81 -0.34 -0.60 0.51
O -3.79 0.44 -2.78 0.23 0.00 0.15
C -2.28 -0.15 -1.15 0.05 4.79 -5.80
C -1.79 -0.73 -0.15 -11.21 -9.70 4.94
C -0.78 -0.83 0.59 7.22 1.40 2.71
C 0.17 0.06 0.09 1.63 0.35 0.59
N 1.43 0.27 0.67 0.02 0.16 -0.16
C 2.15 -0.50 1.51 0.02 0.05 0.00
S 1.81 -1.99 2.14 -0.06 -0.02 0.00
N 3.33 0.11 1.92 0.04 -0.04 -0.02
O 3.83 1.11 1.04 0.00 0.00 0.01
C -0.13 0.84 -1.03 0.05 0.14 -0.12
C -1.35 0.74 -1.66 -0.02 1.01 -1.26
H -2.77 -1.61 0.33 2.52 2.39 -1.39
H -0.56 -1.42 1.46 -0.45 -0.15 -0.13
H 1.94 1.06 0.32 0.05 0.00 0.01
H 4.05 -0.58 2.09 -0.02 0.02 0.01
H 3.94 1.87 1.61 0.00 0.00 0.01
H 0.62 1.53 -1.42 0.00 -0.01 0.01
H -1.59 1.33 -2.53 0.17 0.14 -0.06

**CC(C)(C)CC(=S)CN**

Energy above the relaxed shape: 0.46 eV

24
positions, forces
C 0.94 1.92 0.43 -0.13 -0.30 -0.44
C 0.68 0.49 0.84 0.47 -2.04 -2.06
C 1.06 0.29 2.27 -1.10 -2.59 0.93
C 1.56 -0.48 -0.04 0.40 1.82 -0.01
C -0.81 0.04 0.62 -0.15 2.33 1.51
C -1.35 0.03 -0.74 0.33 -1.32 -0.81
S -1.81 1.31 -1.57 -0.47 1.58 -0.68
C -1.45 -1.33 -1.37 1.86 -1.28 0.95
N -1.78 -1.54 -2.74 -0.50 0.39 -0.37
H 0.71 2.10 -0.62 0.11 0.00 0.07
H 1.99 2.15 0.62 -0.08 0.16 0.02
H 0.29 2.56 1.01 -0.11 0.57 0.31
H 2.08 0.55 2.47 0.33 0.09 0.02
H 0.89 -0.85 2.56 0.48 2.15 -0.48
H 0.39 0.86 2.90 -0.03 0.24 0.35
H 1.40 -1.50 0.21 -0.21 -0.81 0.27
H 1.42 -0.35 -1.13 -0.13 0.05 0.53
H 2.62 -0.24 0.16 -0.23 -0.16 -0.09
H -1.00 -0.90 1.11 0.16 -0.78 0.27
H -1.41 0.81 1.17 0.20 -0.49 -0.12
H -0.47 -1.86 -1.21 -0.65 0.49 0.13
H -2.13 -1.90 -0.75 -0.44 -0.22 0.32
H -2.63 -1.03 -2.91 -0.09 0.04 -0.43
H -1.07 -1.11 -3.31 -0.06 0.10 -0.18